## Proton affinities, calculated (gas phase, 298.15 K, machine-learned potential, ±0.5 kcal/mol)

### CC(C)c1ncc(C(N)=O)cn1

ion formed: atom | proton affinity (kcal/mol)
- CC(C)c1ncc(C(N)=O)c[nH+]1: N | 218.5
- CC(C)c1ncc(C(N)=[OH+])cn1: O | 205.3

### CC(C)c1ncc(C2CC2)cn1

- CC(C)c1ncc(C2CC2)c[nH+]1: N | 225.2